**Computed deprotonation enthalpies (isolated molecules, 298.15 K, from a machine-learned potential, ±0.02 eV)**

C#CC(C)=Cc1ccc(C)cc1

ion formed	atom	deprotonation enthalpy (eV)
[C-]#CC(C)=Cc1ccc(C)cc1	C	15.925

C#CC=C(C)C(=O)O

ion formed	atom	deprotonation enthalpy (eV)
C#CC=C(C)C(=O)[O-]	O	14.678
[C-]#CC=C(C)C(=O)O	C	15.720

C#CC=C(C)c1ccc(C)cc1

ion formed	atom	deprotonation enthalpy (eV)
[C-]#CC=C(C)c1ccc(C)cc1	C	16.068

C#CC=C(C)c1ccc(OC)cc1

ion formed	atom	deprotonation enthalpy (eV)
[C-]#CC=C(C)c1ccc(OC)cc1	C	16.098